## Enthalpies of isomers, computed (gas phase, 298.15 K)

### C10H12O2 (±0.2 kcal/mol)

isomer: relative enthalpy (kcal/mol)
C=CO[C@H](C#CC)/C=C/[C@@H]1CO1: 0.0
C=CO[C@H](C#CC)/C=C/[C@H]1CO1: 0.3
C=CO[C@H](C#CC)/C=C\[C@H]1CO1: 1.8
C=CO[C@H](C#CC)/C=C\[C@@H]1CO1: 2.5

### C11H18N2O2S2 (±0.7 kcal/mol)

CCO[C@H]1NC[C@H]2SCC[C@]23S[C@@H](C(N)=O)[C@H]13: 0.0
CC(C)c1sccc1CC1(S(N)(=O)=O)CNC1: 23.4
CCSc1cc(SCN2CCCC[C@H]2O)on1: 41.9
C#CN1[C@H]2NCCC[C@H]2[C@H](S(C)(=O)=O)[C@H]1SC: 55.9
C#C[C@H](O)CN[C@]12CCCC[C@]1(NO)SCS2: 79.5

### C11H11F3N2O (±0.7 kcal/mol)

Cc1ccc([C@](N)(C#N)COC(F)(F)F)cc1: 0.0
CC(=O)N[C@H]1N[C@H]1c1ccc(C(F)(F)F)cc1: 3.8